Molecules relaxed and distorted: computed positions (Å); atoms in the order of the SMILES, hydrogens last

**C#C/C=C\C=N\NC(C)=O**

193 meV higher:
{"atoms": ["C", "C", "C", "C", "C", "N", "N", "C", "C", "O", "H", "H", "H", "H", "H", "H", "H", "H"],
 "positions": [[-3.045, 2.68, 1.542], [-2.725, 2.23, 0.483], [-2.347, 1.791, -0.838], [-1.313, 0.898, -1.041], [-0.483, 0.409, 0.044], [0.464, -0.401, -0.28], [1.203, -0.884, 0.752], [2.247, -1.732, 0.568], [2.509, -2.19, -0.836], [2.886, -2.127, 1.529], [-3.337, 3.031, 2.521], [-2.936, 2.158, -1.665], [-1.084, 0.636, -2.004], [-0.696, 0.715, 1.066], [0.991, -0.565, 1.715], [3.378, -2.829, -0.81], [2.733, -1.292, -1.441], [1.625, -2.653, -1.279]]}

Relaxed:
{"atoms": ["C", "C", "C", "C", "C", "N", "N", "C", "C", "O", "H", "H", "H", "H", "H", "H", "H", "H"],
 "positions": [[-3.056, 2.692, 1.563], [-2.723, 2.275, 0.479], [-2.348, 1.8, -0.808], [-1.329, 0.944, -1.023], [-0.498, 0.409, 0.027], [0.452, -0.404, -0.275], [1.194, -0.87, 0.754], [2.242, -1.744, 0.569], [2.517, -2.162, -0.847], [2.875, -2.124, 1.531], [-3.348, 3.059, 2.516], [-2.928, 2.157, -1.647], [-1.098, 0.625, -2.031], [-0.696, 0.707, 1.057], [1.005, -0.582, 1.707], [3.356, -2.848, -0.832], [2.744, -1.294, -1.462], [1.64, -2.642, -1.277]]}

**C=C(C)[C@H]1CC[C@@H](P(C)C)C1**

10020 meV higher:
{"atoms": ["C", "C", "C", "C", "C", "C", "C", "P", "C", "C", "C", "H", "H", "H", "H", "H", "H", "H", "H", "H", "H", "H", "H", "H", "H", "H", "H", "H", "H", "H"],
 "positions": [[3.416, 0.097, -0.338], [2.474, -0.044, -1.137], [3.002, -0.569, -2.488], [0.944, -0.029, -1.086], [0.437, -1.504, -1.205], [-1.006, -1.219, -0.461], [-0.967, -0.012, 0.26], [-1.749, 0.043, 1.86], [-3.582, -0.215, 1.604], [-1.667, 1.81, 2.529], [0.37, 0.432, 0.412], [3.099, 0.525, 0.803], [4.282, 0.214, -0.315], [2.524, -1.495, -2.681], [2.528, 0.215, -3.382], [4.14, -0.564, -2.524], [0.408, 0.57, -1.732], [0.833, -2.133, -0.667], [0.093, -1.532, -2.108], [-1.982, -1.09, -1.338], [-1.25, -2.159, 0.288], [-1.467, 0.924, -0.299], [-3.571, -0.919, 0.962], [-4.312, -0.044, 2.262], [-3.887, 0.887, 0.671], [-0.762, 2.138, 2.76], [-2.309, 2.017, 3.316], [-2.102, 2.34, 1.64], [0.912, -0.119, 0.957], [0.79, 1.508, 0.664]]}

Relaxed:
{"atoms": ["C", "C", "C", "C", "C", "C", "C", "P", "C", "C", "C", "H", "H", "H", "H", "H", "H", "H", "H", "H", "H", "H", "H", "H", "H", "H", "H", "H", "H", "H"],
 "positions": [[3.387, 0.169, -0.208], [2.497, -0.112, -1.163], [2.929, -0.545, -2.536], [1.012, -0.02, -0.958], [0.273, -1.356, -1.162], [-1.082, -1.19, -0.437], [-0.982, 0.134, 0.357], [-1.779, 0.029, 2.011], [-3.537, -0.072, 1.479], [-1.73, 1.804, 2.484], [0.519, 0.423, 0.416], [3.086, 0.486, 0.779], [4.448, 0.089, -0.401], [2.589, -1.559, -2.75], [2.493, 0.105, -3.296], [4.012, -0.518, -2.637], [0.621, 0.692, -1.697], [0.857, -2.152, -0.696], [0.153, -1.612, -2.213], [-1.916, -1.16, -1.136], [-1.258, -2.032, 0.236], [-1.469, 0.934, -0.213], [-3.731, -1.047, 1.031], [-4.186, 0.031, 2.349], [-3.787, 0.708, 0.757], [-0.707, 2.094, 2.72], [-2.336, 1.96, 3.377], [-2.107, 2.445, 1.684], [0.985, -0.198, 1.19], [0.746, 1.465, 0.637]]}